Computed enthalpies of homolysis (isolated molecules, 298.15 K, ±0.03 eV)

**CC(=O)OCNS(=O)(=O)c1cccc(C(C)C)c1**

bond: radicals formed, enthalpy of homolysis (eV)
C-C: C[CH]c1cccc(S(=O)(=O)NCOC(C)=O)c1 + [CH3], 3.341
N-S: CC(=O)OC[NH] + CC(C)c1cccc([S](=O)=O)c1, 3.409
C-H: C[C](C)c1cccc(S(=O)(=O)NCOC(C)=O)c1 + [H], 3.776
C-S: CC(=O)OCN[S](=O)=O + CC(C)c1c[c]ccc1, 3.816
C-O: CC([O])=O + [CH2]NS(=O)(=O)c1cccc(C(C)C)c1, 3.916
C-C: [CH3] + CC(C)c1cccc(S(=O)(=O)NCO[C]=O)c1, 4.191
C-N: [CH2]OC(C)=O + CC(C)c1cccc(S([NH])(=O)=O)c1, 4.229
C-H: [CH2]C(=O)OCNS(=O)(=O)c1cccc(C(C)C)c1 + [H], 4.298
C-H: CC(=O)O[CH]NS(=O)(=O)c1cccc(C(C)C)c1 + [H], 4.344
C-H: [CH2]C(C)c1cccc(S(=O)(=O)NCOC(C)=O)c1 + [H], 4.407
C-C: CC(=O)OCNS(=O)(=O)c1c[c]ccc1 + C[CH]C, 4.442
C-O: C[C]=O + CC(C)c1cccc(S(=O)(=O)NC[O])c1, 4.469
N-H: CC(=O)OC[N]S(=O)(=O)c1cccc(C(C)C)c1 + [H], 4.763
C-H: CC(=O)OCNS(=O)(=O)c1cc[c]c(C(C)C)c1 + [H], 4.895
C-H: CC(=O)OCNS(=O)(=O)c1c[c]cc(C(C)C)c1 + [H], 4.898
C-H: CC(=O)OCNS(=O)(=O)c1[c]c(C(C)C)ccc1 + [H], 4.911
C-H: CC(=O)OCNS(=O)(=O)c1[c]ccc(C(C)C)c1 + [H], 5.007

**CC(=O)OCNS(=O)(=O)c1cccc(C(N)=O)c1**

N-S: CC(=O)OC[NH] + NC(=O)c1cccc([S](=O)=O)c1, 3.429
C-S: CC(=O)OCN[S](=O)=O + NC(=O)c1c[c]ccc1, 3.803
C-O: CC([O])=O + [CH2]NS(=O)(=O)c1cccc(C(N)=O)c1, 3.918
C-N: [CH2]OC(C)=O + [NH]S(=O)(=O)c1cccc(C(N)=O)c1, 4.142
C-C: [CH3] + NC(=O)c1cccc(S(=O)(=O)NCO[C]=O)c1, 4.217
C-N: CC(=O)OCNS(=O)(=O)c1cccc([C]=O)c1 + [NH2], 4.336
C-H: CC(=O)O[CH]NS(=O)(=O)c1cccc(C(N)=O)c1 + [H], 4.353
C-C: CC(=O)OCNS(=O)(=O)c1c[c]ccc1 + N[C]=O, 4.400
C-H: [CH2]C(=O)OCNS(=O)(=O)c1cccc(C(N)=O)c1 + [H], 4.435
C-O: C[C]=O + NC(=O)c1cccc(S(=O)(=O)NC[O])c1, 4.475
N-H: CC(=O)OC[N]S(=O)(=O)c1cccc(C(N)=O)c1 + [H], 4.693
N-H: CC(=O)OCNS(=O)(=O)c1cccc(C([NH])=O)c1 + [H], 4.849
C-H: CC(=O)OCNS(=O)(=O)c1[c]c(C(N)=O)ccc1 + [H], 4.909
C-H: CC(=O)OCNS(=O)(=O)c1c[c]cc(C(N)=O)c1 + [H], 4.922
C-H: CC(=O)OCNS(=O)(=O)c1[c]ccc(C(N)=O)c1 + [H], 4.974
C-H: CC(=O)OCNS(=O)(=O)c1cc[c]c(C(N)=O)c1 + [H], 4.982